Conformers, computed (gas phase, atoms numbered as in the SMILES, hydrogens last, ±0.4 kJ/mol)

**NC[C@@H]1CN[C@H]2CCCN[C@@]12NC(=O)NC1CCCCCC1**

| conformer | shape | ΔE (kJ/mol) |
| --- | --- | --- |
| 1 | H23-N1-C2-C3 177°; N1-C2-C3-C4 64°; N10-C11-N12-C13 59°; C11-N12-C13-O14 -14°; N12-C13-N15-C16 171°; N5 on C6 axial; N12 on C11 axial; C3 on C11 equatorial; hydrogen bond N10-H···O14 2.16 Å | 0.0 |
| 2 | H23-N1-C2-C3 -171°; N1-C2-C3-C4 67°; N10-C11-N12-C13 59°; C11-N12-C13-O14 -18°; N12-C13-N15-C16 166°; hydrogen bond N1-H···N5 2.22 Å; hydrogen bond N10-H···O14 2.16 Å; hydrogen bond N12-H···N1 2.24 Å | 5.0 |
| 3 | H23-N1-C2-C3 -170°; N1-C2-C3-C4 67°; N10-C11-N12-C13 60°; C11-N12-C13-O14 -15°; N12-C13-N15-C16 180°; hydrogen bond N1-H···N5 2.21 Å; hydrogen bond N10-H···O14 2.17 Å; hydrogen bond N12-H···N1 2.26 Å | 11.4 |
| 4 | H23-N1-C2-C3 180°; N1-C2-C3-C4 62°; N10-C11-N12-C13 59°; C11-N12-C13-O14 -10°; N12-C13-N15-C16 26°; N5 on C6 axial; N12 on C11 axial; C3 on C11 equatorial; hydrogen bond N10-H···O14 2.17 Å | 11.8 |
| 5 | H23-N1-C2-C3 -58°; N1-C2-C3-C4 -68°; N10-C11-N12-C13 59°; C11-N12-C13-O14 -4°; N12-C13-N15-C16 20°; hydrogen bond N10-H···O14 2.27 Å | 20.3 |

**NC[C@@H]1CN[C@H]2CCCN[C@]12NC(=O)NC1CCCCCC1**

| conformer | shape | ΔE (kJ/mol) |
| --- | --- | --- |
| 1 | H23-N1-C2-C3 -168°; N1-C2-C3-C4 61°; N10-C11-N12-C13 -65°; C11-N12-C13-O14 18°; N12-C13-N15-C16 -167°; N5 on C6 equatorial; N12 on C11 axial; C3 on C11 equatorial; hydrogen bond N10-H···O14 2.21 Å | 0.0 |
| 2 | H23-N1-C2-C3 58°; N1-C2-C3-C4 64°; N10-C11-N12-C13 -64°; C11-N12-C13-O14 15°; N12-C13-N15-C16 -167°; N5 on C6 equatorial; N12 on C11 axial; C3 on C11 equatorial; hydrogen bond N10-H···O14 2.21 Å | 7.0 |
| 3 | H23-N1-C2-C3 59°; N1-C2-C3-C4 -64°; N10-C11-N12-C13 -64°; C11-N12-C13-O14 16°; N12-C13-N15-C16 -165°; N5 on C6 equatorial; N12 on C11 axial; C3 on C11 equatorial; hydrogen bond N10-H···O14 2.23 Å | 19.5 |
| 4 | H23-N1-C2-C3 -61°; N1-C2-C3-C4 -169°; N10-C11-N12-C13 -63°; C11-N12-C13-O14 17°; N12-C13-N15-C16 -166°; hydrogen bond N10-H···O14 2.13 Å | 22.2 |
| 5 | H23-N1-C2-C3 -68°; N1-C2-C3-C4 -63°; N10-C11-N12-C13 -64°; C11-N12-C13-O14 12°; N12-C13-N15-C16 -166°; N5 on C6 equatorial; N12 on C11 axial; C3 on C11 equatorial; hydrogen bond N10-H···O14 2.25 Å | 29.6 |

**NC[C@@H]1CNC[C@H]1C(N)=O**

| conformer | shape | ΔE (kJ/mol) |
| --- | --- | --- |
| 1 | H11-N1-C2-C3 74°; N1-C2-C3-C4 -176°; C6-C7-C8-N9 -166°; C7-C8-N9-H22 -171°; hydrogen bond N9-H···N1 2.23 Å | 0.0 |
| 2 | H11-N1-C2-C3 65°; N1-C2-C3-C4 -175°; C6-C7-C8-N9 37°; C7-C8-N9-H22 8°; hydrogen bond N9-H···N5 2.23 Å | 6.6 |
| 3 | H11-N1-C2-C3 -67°; N1-C2-C3-C4 -59°; C6-C7-C8-N9 42°; C7-C8-N9-H22 177°; hydrogen bond N9-H···N5 2.16 Å | 6.9 |
| 4 | H11-N1-C2-C3 -169°; N1-C2-C3-C4 -168°; C6-C7-C8-N9 37°; C7-C8-N9-H22 170°; hydrogen bond N9-H···N5 2.27 Å | 7.1 |
| 5 | H11-N1-C2-C3 -164°; N1-C2-C3-C4 63°; C6-C7-C8-N9 41°; C7-C8-N9-H22 177°; hydrogen bond N9-H···N5 2.14 Å | 8.8 |

**NC[C@@H]1CNC[C@@H]2OCC[C@@]12/C=N/[C@@H]1CCNC1**

| conformer | shape | ΔE (kJ/mol) |
| --- | --- | --- |
| 1 | H19-N1-C2-C3 -65°; N1-C2-C3-C4 174°; C10-C11-C12-N13 43°; C12-N13-C14-C15 -119°; C2 on C3 equatorial; O8 on C7 equatorial; C10 on C11 equatorial; C12 on C11 axial | 0.0 |
| 2 | H19-N1-C2-C3 -79°; N1-C2-C3-C4 176°; C10-C11-C12-N13 45°; C12-N13-C14-C15 -125°; C2 on C3 equatorial; O8 on C7 equatorial; C10 on C11 equatorial; C12 on C11 axial | 1.7 |
| 3 | H19-N1-C2-C3 54°; N1-C2-C3-C4 173°; C10-C11-C12-N13 37°; C12-N13-C14-C15 -129°; C2 on C3 equatorial; O8 on C7 equatorial; C10 on C11 equatorial; C12 on C11 axial | 3.3 |
| 4 | H19-N1-C2-C3 -53°; N1-C2-C3-C4 -72°; C10-C11-C12-N13 105°; C12-N13-C14-C15 -123°; C2 on C3 equatorial; O8 on C7 equatorial; C10 on C11 equatorial; C12 on C11 axial | 8.2 |
| 5 | H19-N1-C2-C3 69°; N1-C2-C3-C4 -174°; C10-C11-C12-N13 133°; C12-N13-C14-C15 -125°; C2 on C3 equatorial; O8 on C7 equatorial; C10 on C11 equatorial; C12 on C11 axial | 10.6 |

**NC[C@@H]1CNC[C@H]2OCC[C@@]12/C=N/[C@@H]1CCNC1**

| conformer | shape | ΔE (kJ/mol) |
| --- | --- | --- |
| 1 | H19-N1-C2-C3 173°; N1-C2-C3-C4 -68°; C10-C11-C12-N13 5°; C12-N13-C14-C15 -121°; C2 on C3 equatorial; O8 on C7 axial; C10 on C11 equatorial; C12 on C11 axial | 0.0 |
| 2 | H19-N1-C2-C3 -152°; N1-C2-C3-C4 58°; C10-C11-C12-N13 5°; C12-N13-C14-C15 -123°; C2 on C3 equatorial; O8 on C7 axial; C10 on C11 equatorial; C12 on C11 axial | 2.6 |
| 3 | H19-N1-C2-C3 63°; N1-C2-C3-C4 -83°; C10-C11-C12-N13 143°; C12-N13-C14-C15 -120°; C2 on C3 equatorial; O8 on C7 axial; C10 on C11 equatorial; C12 on C11 axial | 2.7 |
| 4 | H19-N1-C2-C3 -55°; N1-C2-C3-C4 -74°; C10-C11-C12-N13 143°; C12-N13-C14-C15 -121°; C2 on C3 equatorial; O8 on C7 axial; C10 on C11 equatorial; C12 on C11 axial | 2.8 |

**NC[C@@H]1CNCCCC[C@@H]1SC(=O)N[C@@H]1SCCC[C@H](N)S1**

| conformer | shape | ΔE (kJ/mol) |
| --- | --- | --- |
| 1 | H23-N1-C2-C3 158°; N1-C2-C3-C4 -168°; C9-C10-S11-C12 131°; C10-S11-C12-O13 -1°; S11-C12-N14-C15 177°; hydrogen bond N1-H···O13 2.14 Å | 0.0 |
| 2 | H23-N1-C2-C3 -69°; N1-C2-C3-C4 -169°; C9-C10-S11-C12 129°; C10-S11-C12-O13 -4°; S11-C12-N14-C15 180°; hydrogen bond N1-H···O13 2.18 Å | 1.9 |
| 3 | H23-N1-C2-C3 174°; N1-C2-C3-C4 -55°; C9-C10-S11-C12 115°; C10-S11-C12-O13 4°; S11-C12-N14-C15 -172° | 12.8 |
| 4 | H23-N1-C2-C3 172°; N1-C2-C3-C4 -68°; C9-C10-S11-C12 105°; C10-S11-C12-O13 2°; S11-C12-N14-C15 -178° | 22.9 |
| 5 | H23-N1-C2-C3 -58°; N1-C2-C3-C4 -66°; C9-C10-S11-C12 129°; C10-S11-C12-O13 -3°; S11-C12-N14-C15 -171° | 27.5 |